Conformers of C#C[C@@H]1C=CCC[C@@H]1C1CCC1 (computed, gas phase, atoms numbered as in the SMILES, hydrogens last, machine-learned potential, ±0.4 kJ/mol):

| conformer | shape | ΔE (kJ/mol) |
| --- | --- | --- |
| 1 | C7-C8-C9-C10 175° | 0.0 |
| 2 | C7-C8-C9-C10 174° | 5.6 |
| 3 | C7-C8-C9-C10 55° | 6.6 |
| 4 | C7-C8-C9-C10 68° | 8.1 |
| 5 | C7-C8-C9-C10 -49° | 12.8 |